Computed electron affinities of radicals (isolated molecules, 298.15 K, machine-learned potential, ±3 kJ/mol)

| radical | anion | electron affinity (kJ/mol) |
| --- | --- | --- |
| C=C(OC)N1CNC(C(=O)NC2CCO2)C1(N)N[O] | C=C(OC)N1CNC(C(=O)NC2CCO2)C1(N)N[O-] | 137 |
| C=C(OC)N1CNC(C(=O)NC2CCO2)C1(N)[N]O | C=C(OC)N1CNC(C(=O)NC2CCO2)C1(N)[N-]O | 145 |
| C=C(OC)N1CN[C](C(=O)NC2CCO2)C1(N)NO | C=C(OC)N1CN[C-](C(=O)NC2CCO2)C1(N)NO | 149 |
| C=C(OC)N1C[N]C(C(=O)NC2CCO2)C1(N)NO | C=C(OC)N1C[N-]C(C(=O)NC2CCO2)C1(N)NO | 201 |
| C=C(OC)N1CNC(C(=O)NC2CCO2)C1([NH])NO | C=C(OC)N1CNC(C(=O)NC2CCO2)C1([NH-])NO | 223 |
| C=C(OC)N1CNC(C(=O)[N]C2CCO2)C1(N)NO | C=C(OC)N1CNC(C(=O)[N-]C2CCO2)C1(N)NO | 336 |